## Electron affinities of radicals (calculated, isolated molecules, 298.15 K, machine-learned potential, ±0.5 kcal/mol)

| radical | anion | electron affinity (kcal/mol) |
| --- | --- | --- |
| C=CCNC(=O)[N]OC | C=CCNC(=O)[N-]OC | 46.3 |
| C=CC[N]C(=O)NOC | C=CC[N-]C(=O)NOC | 65.1 |
| [NH]C1=CC(=O)OC1=O | [NH-]C1=CC(=O)OC1=O | 77.4 |